Reaction enthalpies from bond strengths (computed, gas phase, 298.15 K, bond dissociation enthalpies in kcal/mol, ±0.5 kcal/mol)

C=Cc1ccncc1OC(C)=O + OO -> CC(=O)Oc1cnccc1O + C=CO: ΔH -57.9 kcal/mol
  broken: C-C in C=Cc1ccncc1OC(C)=O 116.2, O-O in OO 50.1
  formed: C-O in CC(=O)Oc1cnccc1O 114.5, C-O in C=CO 109.7

C=Cc1ccncc1[N+](=O)[O-] + N -> NC=Cc1ccncc1[N+](=O)[O-] + [H][H]: ΔH 9.3 kcal/mol
  broken: C-H in C=Cc1ccncc1[N+](=O)[O-] 111.3, N-H in N 107.2
  formed: C-N in NC=Cc1ccncc1[N+](=O)[O-] 105.1, H-H in [H][H] 104.1

C=Cc1cnccc1C(=O)O + ClCl -> C=Cc1cnccc1Cl + O=C(O)Cl: ΔH -19.9 kcal/mol
  broken: C-C in C=Cc1cnccc1C(=O)O 101.4, Cl-Cl in ClCl 57.8
  formed: C-Cl in C=Cc1cnccc1Cl 95.0, C-Cl in O=C(O)Cl 84.1

C=Cc1cnccc1C(N)=O + C -> CC(N)=O + C=Cc1cccnc1: ΔH 2.2 kcal/mol
  broken: C-C in C=Cc1cnccc1C(N)=O 96.8, C-H in C 104.7
  formed: C-C in CC(N)=O 87.7, C-H in C=Cc1cccnc1 111.6

C=Cc1cnccc1C1CC1 + F -> FC1CC1 + C=Cc1cccnc1: ΔH 15.8 kcal/mol
  broken: C-C in C=Cc1cnccc1C1CC1 110.9, F-H in F 136.3
  formed: C-F in FC1CC1 119.8, C-H in C=Cc1cccnc1 111.6

C=Cc1cnccc1CC + F -> CCF + C=Cc1cccnc1: ΔH 12.3 kcal/mol
  broken: C-C in C=Cc1cnccc1CC 100.7, F-H in F 136.3
  formed: C-F in CCF 113.1, C-H in C=Cc1cccnc1 111.6

C=Cc1cnccc1CN + BrBr -> NCc1ccncc1Br + C=CBr: ΔH -0.9 kcal/mol
  broken: C-C in C=Cc1cnccc1CN 115.3, Br-Br in BrBr 46.0
  formed: C-Br in NCc1ccncc1Br 82.4, C-Br in C=CBr 79.8